Vibrations (calculated, isolated molecules, harmonic)

CP(C)[C@@H]1CCC[C@H]([C@@](C)(Br)C[N+](=O)[O-])CN1, C11H22BrN2O2P

Vibrational wavenumbers, cm⁻¹: 27, 46, 59, 83, 94, 121, 140, 156, 170, 179, 196, 208, 222, 244, 246, 256, 295, 299, 309, 316, 322, 330, 358, 388, 437, 466, 479, 499, 593, 604, 660, 683, 726, 735, 751, 768, 789, 824, 836, 874, 884, 888, 918, 929, 937, 962, 972, 978, 990, 1035, 1058, 1075, 1090, 1113, 1132, 1172, 1189, 1211, 1233, 1241, 1273, 1295, 1307, 1316, 1318, 1333, 1342, 1358, 1362, 1367, 1378, 1392, 1403, 1412, 1414, 1421, 1461, 1463, 1469, 1474, 1481, 1483, 1493, 1496, 1500, 1506, 1514, 1516, 1614, 2908, 2997, 3019, 3025, 3026, 3036, 3038, 3053, 3057, 3072, 3074, 3077, 3091, 3102, 3121, 3123, 3130, 3132, 3136, 3154, 3186, 3543
Zero-point energy: 208.8 kcal/mol
Entropy at 298.15 K (vibrations below 60 cm^-1 counted as 60): 592.0 J/(mol K)
Rotational constants (GHz): 0.537, 0.198, 0.192

C1CC[C@@H]2[C@@H]3CCCC[C@@H]3CCCC[C@@H]2OC1, C16H28O

Vibrational wavenumbers, cm⁻¹: 47, 93, 115, 135, 163, 184, 216, 229, 248, 268, 303, 309, 329, 333, 347, 371, 419, 422, 452, 474, 496, 505, 522, 586, 630, 708, 745, 767, 786, 816, 828, 842, 849, 870, 884, 912, 914, 925, 936, 950, 982, 986, 999, 1005, 1035, 1049, 1065, 1070, 1084, 1096, 1104, 1119, 1130, 1133, 1145, 1160, 1162, 1171, 1194, 1215, 1215, 1240, 1259, 1265, 1282, 1290, 1292, 1302, 1314, 1322, 1330, 1335, 1347, 1361, 1366, 1367, 1368, 1378, 1382, 1387, 1388, 1394, 1395, 1401, 1408, 1411, 1412, 1433, 1439, 1477, 1482, 1486, 1490, 1493, 1496, 1498, 1500, 1508, 1509, 1513, 1516, 2961, 2979, 2994, 2998, 3006, 3011, 3016, 3020, 3022, 3025, 3027, 3028, 3030, 3034, 3054, 3059, 3062, 3065, 3070, 3071, 3072, 3073, 3074, 3078, 3080, 3080, 3099, 3145
Zero-point energy: 264.6 kcal/mol
Entropy at 298.15 K (vibrations below 60 cm^-1 counted as 60): 500.7 J/(mol K)
Rotational constants (GHz): 0.723, 0.354, 0.274

C1CC[C@@H]2[C@@H]3CCCC[C@@H]3CCCC[C@H]2OC1, C16H28O

Vibrational wavenumbers, cm⁻¹: 75, 90, 129, 144, 164, 188, 212, 224, 251, 283, 295, 304, 314, 338, 360, 382, 403, 408, 448, 479, 505, 520, 547, 616, 622, 664, 768, 781, 790, 809, 827, 836, 844, 864, 877, 900, 914, 932, 947, 957, 968, 990, 994, 1013, 1024, 1048, 1060, 1067, 1082, 1104, 1106, 1114, 1122, 1140, 1144, 1158, 1168, 1170, 1182, 1212, 1228, 1234, 1254, 1263, 1276, 1286, 1298, 1306, 1309, 1321, 1328, 1337, 1344, 1349, 1364, 1370, 1375, 1379, 1385, 1389, 1395, 1398, 1402, 1407, 1409, 1414, 1419, 1421, 1424, 1485, 1487, 1488, 1491, 1493, 1496, 1499, 1504, 1507, 1509, 1517, 1522, 2976, 3002, 3007, 3008, 3014, 3014, 3021, 3024, 3025, 3032, 3033, 3036, 3038, 3039, 3043, 3052, 3061, 3061, 3069, 3071, 3076, 3077, 3083, 3088, 3090, 3093, 3109, 3118
Zero-point energy: 264.9 kcal/mol
Entropy at 298.15 K (vibrations below 60 cm^-1 counted as 60): 497.0 J/(mol K)
Rotational constants (GHz): 0.747, 0.363, 0.284

C1CC[C@@H]2[C@@H]3CCCC[C@H]3CCCC[C@@H]2OC1, C16H28O

Vibrational wavenumbers, cm⁻¹: 58, 86, 109, 136, 162, 194, 201, 212, 221, 277, 286, 311, 324, 335, 366, 376, 388, 431, 439, 453, 470, 504, 530, 547, 591, 737, 749, 782, 790, 814, 829, 837, 849, 876, 882, 892, 914, 938, 950, 962, 974, 988, 1012, 1026, 1043, 1048, 1069, 1076, 1094, 1103, 1107, 1111, 1123, 1131, 1146, 1156, 1171, 1183, 1197, 1218, 1229, 1242, 1250, 1264, 1274, 1291, 1294, 1298, 1311, 1322, 1330, 1339, 1340, 1356, 1372, 1372, 1376, 1381, 1386, 1388, 1389, 1391, 1396, 1399, 1406, 1408, 1409, 1422, 1428, 1482, 1487, 1488, 1489, 1491, 1496, 1498, 1502, 1506, 1507, 1514, 1515, 2945, 2977, 2989, 3001, 3002, 3008, 3010, 3015, 3016, 3019, 3032, 3032, 3037, 3041, 3045, 3049, 3052, 3053, 3058, 3061, 3067, 3069, 3070, 3073, 3091, 3096, 3107, 3116
Zero-point energy: 264.4 kcal/mol
Entropy at 298.15 K (vibrations below 60 cm^-1 counted as 60): 504.0 J/(mol K)
Rotational constants (GHz): 0.625, 0.410, 0.300

C1CC[C@@H]2[C@@H]3CCCC[C@H]3CCCC[C@H]2OC1, C16H28O

Vibrational wavenumbers, cm⁻¹: 55, 78, 108, 124, 150, 211, 213, 226, 244, 276, 296, 307, 332, 340, 369, 370, 399, 421, 448, 456, 489, 518, 529, 539, 584, 652, 743, 789, 801, 822, 838, 840, 863, 877, 896, 902, 921, 926, 947, 958, 969, 991, 999, 1021, 1055, 1056, 1061, 1077, 1082, 1093, 1105, 1123, 1126, 1130, 1135, 1152, 1165, 1170, 1185, 1221, 1230, 1252, 1256, 1262, 1273, 1279, 1298, 1304, 1312, 1322, 1326, 1336, 1341, 1346, 1363, 1372, 1378, 1381, 1383, 1385, 1390, 1392, 1394, 1396, 1400, 1408, 1412, 1416, 1418, 1477, 1487, 1487, 1489, 1491, 1492, 1494, 1495, 1506, 1509, 1512, 1513, 2970, 3004, 3009, 3011, 3015, 3015, 3017, 3018, 3018, 3020, 3021, 3026, 3029, 3035, 3041, 3051, 3055, 3057, 3064, 3070, 3072, 3073, 3075, 3079, 3080, 3083, 3088, 3095
Zero-point energy: 264.4 kcal/mol
Entropy at 298.15 K (vibrations below 60 cm^-1 counted as 60): 503.9 J/(mol K)
Rotational constants (GHz): 0.684, 0.364, 0.275

OCc1cccc(Br)n1, C6H6BrNO

Vibrational wavenumbers, cm⁻¹: 26, 142, 158, 185, 314, 321, 400, 438, 459, 552, 622, 683, 736, 793, 872, 908, 1008, 1009, 1038, 1096, 1121, 1152, 1184, 1242, 1269, 1276, 1336, 1435, 1465, 1488, 1517, 1607, 1636, 3013, 3040, 3193, 3207, 3231, 3707
Zero-point energy: 69.9 kcal/mol
Entropy at 298.15 K (vibrations below 60 cm^-1 counted as 60): 385.5 J/(mol K)
Rotational constants (GHz): 1.928, 0.703, 0.517